**Proton affinities, calculated (gas phase, 298.15 K, from a machine-learned potential, ±0.5 kcal/mol)**

CC(=O)NCOC(=O)NCS

ion formed	atom	proton affinity (kcal/mol)
CC(=O)NCOC(=[OH+])NCS	O	218.9
CC(=[OH+])NCOC(=O)NCS	O	211.6

C#Cc1ccc(N)cc1C(N)=O

ion formed	atom	proton affinity (kcal/mol)
C#Cc1ccc(N)cc1C(N)=[OH+]	O	219.8
C#Cc1ccc([NH3+])cc1C(N)=O	N	207.3

O=C(O)C(CO)CCCO

ion formed	atom	proton affinity (kcal/mol)
O=C(O)C(C[OH2+])CCCO	O	212.1
OCCCC(CO)C(O)=[OH+]	O	211.7